Effects of one substituent (calculated, isolated molecules, 298.15 K, from a machine-learned potential, ±0.02 eV)

Bond dissociation enthalpy:

substituent: molecule | product | bond dissociation enthalpy (eV)
benzyl: C(#CCc1ccccc1)CCc1ccccc1 | C(#CCc1ccccc1)[CH]Cc1ccccc1 + [H] | 3.765
4-methylphenyl: Cc1ccc(C#CCCc2ccccc2)cc1 | Cc1ccc(C#C[CH]Cc2ccccc2)cc1 + [H] | 3.714
propargyl: C#CCC#CCCc1ccccc1 | C#CCC#C[CH]Cc1ccccc1 + [H] | 3.891
H: C#CCCc1ccccc1 | C#C[CH]Cc1ccccc1 + [H] | 3.878
methoxymethyl: COCC#CCCc1ccccc1 | COCC#C[CH]Cc1ccccc1 + [H] | 3.891
hydroxymethyl: OCC#CCCc1ccccc1 | OCC#C[CH]Cc1ccccc1 + [H] | 3.843
aminomethyl: NCC#CCCc1ccccc1 | NCC#C[CH]Cc1ccccc1 + [H] | 3.826
allyl: C=CCC#CCCc1ccccc1 | C=CCC#C[CH]Cc1ccccc1 + [H] | 3.845
methyl: CC#CCCc1ccccc1 | CC#C[CH]Cc1ccccc1 + [H] | 3.860

nitro: CC(C)(C)CC(N)C[N+](=O)[O-] | [CH2]C(C)(C)C + N[CH]C[N+](=O)[O-] | 3.408
dimethylamino: CN(C)CC(N)CC(C)(C)C | CN(C)C[CH]N + [CH2]C(C)(C)C | 3.431
chloro: CC(C)(C)CC(N)CCl | [CH2]C(C)(C)C + N[CH]CCl | 3.412
cyano: CC(C)(C)CC(N)CC#N | [CH2]C(C)(C)C + N#CC[CH]N | 3.538
acetamido: CC(=O)NCC(N)CC(C)(C)C | CC(=O)NC[CH]N + [CH2]C(C)(C)C | 3.446
vinyl: C=CCC(N)CC(C)(C)C | C=CC[CH]N + [CH2]C(C)(C)C | 3.497
methoxycarbonyl: COC(=O)CC(N)CC(C)(C)C | COC(=O)C[CH]N + [CH2]C(C)(C)C | 3.485
trifluoromethyl: CC(C)(C)CC(N)CC(F)(F)F | [CH2]C(C)(C)C + N[CH]CC(F)(F)F | 3.457
isopropyl: CC(C)CC(N)CC(C)(C)C | CC(C)C[CH]N + [CH2]C(C)(C)C | 3.475
hydroxymethyl: CC(C)(C)CC(N)CCO | [CH2]C(C)(C)C + N[CH]CCO | 3.548
H: CC(N)CC(C)(C)C | C[CH]N + [CH2]C(C)(C)C | 3.491
aminomethyl: CC(C)(C)CC(N)CCN | [CH2]C(C)(C)C + N[CH]CCN | 3.479
amino: CC(C)(C)CC(N)CN | [CH2]C(C)(C)C + N[CH]CN | 3.468
acetoxy: CC(=O)OCC(N)CC(C)(C)C | CC(=O)OC[CH]N + [CH2]C(C)(C)C | 3.401
tert-butyl: CC(C)(C)CC(N)CC(C)(C)C | [CH2]C(C)(C)C + CC(C)(C)C[CH]N | 3.391
hydroxy: CC(C)(C)CC(N)CO | [CH2]C(C)(C)C + N[CH]CO | 3.574
methylthio: CSCC(N)CC(C)(C)C | CSC[CH]N + [CH2]C(C)(C)C | 3.445
ethyl: CCCC(N)CC(C)(C)C | CCC[CH]N + [CH2]C(C)(C)C | 3.495
phenyl: CC(C)(C)CC(N)Cc1ccccc1 | [CH2]C(C)(C)C + N[CH]Cc1ccccc1 | 3.518
benzyl: CC(C)(C)CC(N)CCc1ccccc1 | [CH2]C(C)(C)C + N[CH]CCc1ccccc1 | 3.505

Deprotonation enthalpy:

substituent: molecule | product | deprotonation enthalpy (eV)
hydroxy: N#CCC(=S)OCO | N#C[CH-]C(=S)OCO | 13.939
fluoro: N#CCC(=S)OCF | N#C[CH-]C(=S)OCF | 13.956
chloromethyl: N#CCC(=S)OCCCl | N#C[CH-]C(=S)OCCCl | 14.012
vinyl: C=CCOC(=S)CC#N | C=CCOC(=S)[CH-]C#N | 14.198
tert-butyl: CC(C)(C)COC(=S)CC#N | CC(C)(C)COC(=S)[CH-]C#N | 14.254
ethyl: CCCOC(=S)CC#N | CCCOC(=S)[CH-]C#N | 14.287
H: COC(=S)CC#N | COC(=S)[CH-]C#N | 14.281
oxiranyl: N#CCC(=S)OCC1CO1 | N#C[CH-]C(=S)OCC1CO1 | 14.147
chloro: N#CCC(=S)OCCl | N#C[CH-]C(=S)OCCl | 13.917
methylthio: CSCOC(=S)CC#N | CSCOC(=S)[CH-]C#N | 14.115